Calculated positions (Å) and forces (eV/Å, ±0.009), one bond to hydrogen stretched or pressed. Atoms in the order of the SMILES, hydrogens last

| molecule | bond | relaxed length (Å) | length (Å) | force on H, away from its neighbour (eV/Å) | energy above the relaxed shape (eV) |
| --- | --- | --- | --- | --- | --- |
| C=CCC/C(=N/C)c1ccc(Cl)cc1 | C3–H19 | 1.093 | 1.312 | -3.809 | 0.514 |
| O=CC[C@H](CF)CCCO | C7–H18 | 1.094 | 1.007 | 3.618 | 0.146 |

C=CCC/C(=N/C)c1ccc(Cl)cc1

{"atoms": ["C", "C", "C", "C", "C", "N", "C", "C", "C", "C", "C", "Cl", "C", "C", "H", "H", "H", "H", "H", "H", "H", "H", "H", "H", "H", "H", "H", "H"],
 "positions": [[-0.449, -3.081, 0.365], [-0.9, -2.555, -0.772], [-0.079, -1.712, -1.696], [-0.743, -0.358, -1.981], [-0.961, 0.441, -0.723], [-2.158, 0.704, -0.373], [-2.422, 1.485, 0.822], [0.274, 0.822, 0.027], [0.495, 0.357, 1.323], [1.659, 0.684, 2.008], [2.605, 1.489, 1.39], [4.053, 1.908, 2.241], [2.411, 1.964, 0.1], [1.248, 1.617, -0.579], [0.573, -2.924, 0.686], [-1.084, -3.685, 0.999], [-1.933, -2.722, -1.061], [0.915, -1.564, -1.27], [0.08, -2.335, -2.84], [-1.715, -0.5, -2.452], [-0.11, 0.208, -2.668], [-1.557, 2.021, 1.218], [-3.21, 2.198, 0.591], [-2.807, 0.821, 1.598], [-0.245, -0.275, 1.794], [1.832, 0.321, 3.01], [3.158, 2.59, -0.363], [1.094, 1.982, -1.585]],
 "forces": [[0.051, 0.006, 0.022], [0.03, -0.057, -0.234], [0.279, -1.527, -2.78], [0.011, -0.121, -0.203], [0.006, -0.02, 0.049], [0.024, -0.021, -0.009], [0.012, 0.006, 0.013], [-0.014, -0.002, -0.019], [0.042, 0.031, -0.005], [-0.023, -0.023, 0.028], [0.003, 0.015, -0.023], [0.003, -0.002, 0.002], [-0.019, -0.013, 0.001], [0.001, 0.003, 0.013], [-0.002, -0.012, -0.005], [-0.002, 0.027, -0.006], [-0.001, 0.011, -0.005], [0.033, -0.095, -0.172], [-0.439, 1.798, 3.329], [0.017, 0.004, 0.012], [-0.007, -0.003, 0.004], [-0.009, -0.007, -0.003], [-0.006, 0.008, -0.001], [0.005, 0.005, -0.011], [-0.022, -0.018, 0.01], [0.006, 0.003, -0.004], [0.011, 0.006, -0.002], [0.009, 0.002, 0.002]]}

O=CC[C@H](CF)CCCO

{"atoms": ["O", "C", "C", "C", "C", "F", "C", "C", "C", "O", "H", "H", "H", "H", "H", "H", "H", "H", "H", "H", "H", "H", "H"],
 "positions": [[0.251, -0.667, 2.423], [-0.704, -1.321, 2.068], [-1.418, -1.155, 0.76], [-0.827, -0.081, -0.139], [-1.785, 0.25, -1.26], [-2.971, 0.764, -0.747], [0.524, -0.502, -0.729], [1.438, 0.66, -1.104], [1.891, 1.485, 0.095], [2.531, 0.7, 1.081], [-1.112, -2.097, 2.738], [-2.464, -0.938, 0.999], [-1.425, -2.133, 0.264], [-0.699, 0.821, 0.462], [-2.039, -0.643, -1.835], [-1.368, 0.999, -1.932], [1.053, -1.131, -0.013], [0.359, -1.078, -1.538], [2.324, 0.261, -1.6], [0.946, 1.327, -1.819], [1.049, 2.031, 0.528], [2.617, 2.226, -0.235], [1.848, 0.271, 1.606]],
 "forces": [[-0.047, -0.031, -0.012], [0.043, 0.02, 0.032], [0.009, 0.003, -0.009], [-0.008, 0.071, 0.083], [0.005, -0.001, -0.008], [0.004, -0.007, -0.002], [0.56, 1.912, 2.737], [-0.011, 0.053, 0.058], [0.01, 0.001, -0.032], [0.015, -0.003, 0.006], [0.001, 0.009, -0.011], [0.001, 0.001, -0.001], [-0.001, -0.008, -0.001], [-0.011, -0.005, -0.003], [-0.004, 0.0, -0.007], [-0.009, -0.002, 0.008], [0.022, 0.04, 0.072], [-0.59, -2.051, -2.922], [0.016, -0.011, -0.007], [0.006, -0.004, 0.003], [-0.005, 0.007, 0.003], [0.002, 0.004, 0.008], [-0.008, 0.001, 0.003]]}